Computed bond strengths (isolated molecules, 298.15 K, from a machine-learned potential, ±0.5 kcal/mol):

C=CCc1cccc(CCC#N)c1:

bond: radicals formed, bond dissociation enthalpy (kcal/mol)
C-C: [CH2]Cc1cccc(CC=C)c1 + [C]#N, 121.5
C-H: C=CCc1[c]ccc(CCC#N)c1 + [H] (hydrogen atom), 113.0
C-H: C=CCc1cc[c]c(CCC#N)c1 + [H] (hydrogen atom), 112.7
C-H: C=CCc1c[c]cc(CCC#N)c1 + [H] (hydrogen atom), 112.6
C-H: C=CCc1[c]c(CCC#N)ccc1 + [H] (hydrogen atom), 112.6
C-H: [CH]=CCc1cccc(CCC#N)c1 + [H] (hydrogen atom), 111.7
C-H: C=[C]Cc1cccc(CCC#N)c1 + [H] (hydrogen atom), 107.8
C-C: C=CCc1c[c]ccc1 + [CH2]CC#N, 104.0
C-H: C=CCc1cccc(C[CH]C#N)c1 + [H] (hydrogen atom), 93.6
C-H: C=CCc1cccc([CH]CC#N)c1 + [H] (hydrogen atom), 89.6
C-C: [CH]=C (vinyl radical) + [CH2]c1cccc(CCC#N)c1, 88.6
C-C: [CH2]C=C (allyl radical) + N#CCCc1c[c]ccc1, 88.5
C-H: C=C[CH]c1cccc(CCC#N)c1 + [H] (hydrogen atom), 81.9
C-C: [CH2]c1cccc(CC=C)c1 + [CH2]C#N, 71.3

C=Cc1cccc(CC2CCC2)c1:

C-C: [CH]=C (vinyl radical) + [c]1cccc(CC2CCC2)c1, 115.7
C-H: C=Cc1cc[c]c(CC2CCC2)c1 + [H] (hydrogen atom), 112.8
C-H: C=Cc1c[c]cc(CC2CCC2)c1 + [H] (hydrogen atom), 112.4
C-H: C=Cc1[c]ccc(CC2CCC2)c1 + [H] (hydrogen atom), 112.4
C-H: C=Cc1[c]c(CC2CCC2)ccc1 + [H] (hydrogen atom), 111.9
C-H: [CH]=Cc1cccc(CC2CCC2)c1 + [H] (hydrogen atom), 110.9
C-H: C=[C]c1cccc(CC2CCC2)c1 + [H] (hydrogen atom), 103.2
C-C: C=Cc1c[c]ccc1 + [CH2]C1CCC1, 102.4
C-H: C=Cc1cccc(CC2[CH]CC2)c1 + [H] (hydrogen atom), 100.3
C-H: C=Cc1cccc(CC2C[CH]C2)c1 + [H] (hydrogen atom), 100.0
C-H: C=Cc1cccc(C[C]2CCC2)c1 + [H] (hydrogen atom), 98.3
C-H: C=Cc1cccc([CH]C2CCC2)c1 + [H] (hydrogen atom), 88.1
C-C: [CH2]c1cccc(C=C)c1 + [CH]1CCC1, 78.8

C=Cc1cccc(CCC)c1:

C-C: [CH]=C (vinyl radical) + CCCc1c[c]ccc1, 115.7
C-H: C=Cc1cc[c]c(CCC)c1 + [H] (hydrogen atom), 112.8
C-H: C=Cc1c[c]cc(CCC)c1 + [H] (hydrogen atom), 112.4
C-H: C=Cc1[c]ccc(CCC)c1 + [H] (hydrogen atom), 112.4
C-H: C=Cc1[c]c(CCC)ccc1 + [H] (hydrogen atom), 112.0
C-H: [CH]=Cc1cccc(CCC)c1 + [H] (hydrogen atom), 110.9
C-H: C=[C]c1cccc(CCC)c1 + [H] (hydrogen atom), 103.2
C-C: C=Cc1c[c]ccc1 + [CH2]CC, 102.7
C-H: [CH2]CCc1cccc(C=C)c1 + [H] (hydrogen atom), 101.5
C-H: C=Cc1cccc(C[CH]C)c1 + [H] (hydrogen atom), 99.0
C-C: [CH2]Cc1cccc(C=C)c1 + [CH3] (methyl radical), 90.1
C-H: C=Cc1cccc([CH]CC)c1 + [H] (hydrogen atom), 88.1
C-C: [CH2]c1cccc(C=C)c1 + [CH2]C (ethyl radical), 76.8

C=Cc1cccc(CCCl)c1:

C-C: [CH]=C (vinyl radical) + ClCCc1c[c]ccc1, 115.9
C-H: C=Cc1cc[c]c(CCCl)c1 + [H] (hydrogen atom), 113.0
C-H: C=Cc1c[c]cc(CCCl)c1 + [H] (hydrogen atom), 112.6
C-H: C=Cc1[c]ccc(CCCl)c1 + [H] (hydrogen atom), 112.5
C-H: C=Cc1[c]c(CCCl)ccc1 + [H] (hydrogen atom), 112.2
C-H: [CH]=Cc1cccc(CCCl)c1 + [H] (hydrogen atom), 110.9
C-H: C=[C]c1cccc(CCCl)c1 + [H] (hydrogen atom), 103.2
C-C: C=Cc1c[c]ccc1 + [CH2]CCl, 102.7
C-H: C=Cc1cccc(C[CH]Cl)c1 + [H] (hydrogen atom), 98.0
C-H: C=Cc1cccc([CH]CCl)c1 + [H] (hydrogen atom), 88.3
C-Cl: [CH2]Cc1cccc(C=C)c1 + [Cl] (chlorine atom), 85.5
C-C: [CH2]c1cccc(C=C)c1 + [CH2]Cl, 76.7

C=Cc1cccc(CCO)c1:

C-C: [CH]=C (vinyl radical) + OCCc1c[c]ccc1, 115.9
C-H: C=Cc1cc[c]c(CCO)c1 + [H] (hydrogen atom), 112.9
C-H: C=Cc1c[c]cc(CCO)c1 + [H] (hydrogen atom), 112.6
C-H: C=Cc1[c]ccc(CCO)c1 + [H] (hydrogen atom), 112.5
C-H: C=Cc1[c]c(CCO)ccc1 + [H] (hydrogen atom), 112.1
C-H: [CH]=Cc1cccc(CCO)c1 + [H] (hydrogen atom), 111.0
O-H: C=Cc1cccc(CC[O])c1 + [H] (hydrogen atom), 105.9
C-C: C=Cc1c[c]ccc1 + [CH2]CO, 104.2
C-H: C=[C]c1cccc(CCO)c1 + [H] (hydrogen atom), 103.2
C-O: [CH2]Cc1cccc(C=C)c1 + [OH] (hydroxyl radical), 95.8
C-H: C=Cc1cccc(C[CH]O)c1 + [H] (hydrogen atom), 95.3
C-H: C=Cc1cccc([CH]CO)c1 + [H] (hydrogen atom), 90.0
C-C: [CH2]c1cccc(C=C)c1 + [CH2]O, 75.7

C=Cc1cccc(CCOC)c1:

C-C: [CH]=C (vinyl radical) + COCCc1c[c]ccc1, 115.8
C-H: C=Cc1cc[c]c(CCOC)c1 + [H] (hydrogen atom), 112.9
C-H: C=Cc1c[c]cc(CCOC)c1 + [H] (hydrogen atom), 112.5
C-H: C=Cc1[c]ccc(CCOC)c1 + [H] (hydrogen atom), 112.4
C-H: C=Cc1[c]c(CCOC)ccc1 + [H] (hydrogen atom), 112.2
C-H: [CH]=Cc1cccc(CCOC)c1 + [H] (hydrogen atom), 110.9
C-C: C=Cc1c[c]ccc1 + [CH2]COC, 103.6
C-H: C=[C]c1cccc(CCOC)c1 + [H] (hydrogen atom), 103.3
C-H: [CH2]OCCc1cccc(C=C)c1 + [H] (hydrogen atom), 96.2
C-H: C=Cc1cccc(C[CH]OC)c1 + [H] (hydrogen atom), 95.2
C-H: C=Cc1cccc([CH]COC)c1 + [H] (hydrogen atom), 89.2
C-O: [CH2]Cc1cccc(C=C)c1 + C[O] (methoxy radical), 86.5
C-O: C=Cc1cccc(CC[O])c1 + [CH3] (methyl radical), 83.7
C-C: [CH2]c1cccc(C=C)c1 + [CH2]OC, 74.7

C=Cc1cccc(CCl)c1:

C-C: [CH]=C (vinyl radical) + ClCc1c[c]ccc1, 116.0
C-H: C=Cc1cc[c]c(CCl)c1 + [H] (hydrogen atom), 113.5
C-H: C=Cc1c[c]cc(CCl)c1 + [H] (hydrogen atom), 112.8
C-H: C=Cc1[c]c(CCl)ccc1 + [H] (hydrogen atom), 112.6
C-H: C=Cc1[c]ccc(CCl)c1 + [H] (hydrogen atom), 112.4
C-H: [CH]=Cc1cccc(CCl)c1 + [H] (hydrogen atom), 112.0
C-H: C=[C]c1cccc(CCl)c1 + [H] (hydrogen atom), 103.2
C-C: C=Cc1c[c]ccc1 + [CH2]Cl, 100.6
C-H: C=Cc1cccc([CH]Cl)c1 + [H] (hydrogen atom), 86.2
C-Cl: [CH2]c1cccc(C=C)c1 + [Cl] (chlorine atom), 71.5

CC#Cc1cccc(CC(C)C)c1:

C-C: [C]#CC + CC(C)Cc1c[c]ccc1, 139.4
C-C: [CH3] (methyl radical) + [C]#Cc1cccc(CC(C)C)c1, 122.9
C-H: CC#Cc1[c]ccc(CC(C)C)c1 + [H] (hydrogen atom), 114.0
C-H: CC#Cc1[c]c(CC(C)C)ccc1 + [H] (hydrogen atom), 113.5
C-H: CC#Cc1cc[c]c(CC(C)C)c1 + [H] (hydrogen atom), 112.7
C-H: CC#Cc1c[c]cc(CC(C)C)c1 + [H] (hydrogen atom), 112.5
C-C: CC#Cc1c[c]ccc1 + [CH2]C(C)C, 103.5
C-H: [CH2]C(C)Cc1cccc(C#CC)c1 + [H] (hydrogen atom), 101.8
C-H: CC#Cc1cccc(C[C](C)C)c1 + [H] (hydrogen atom), 96.9
C-H: CC#Cc1cccc([CH]C(C)C)c1 + [H] (hydrogen atom), 91.7
C-C: CC#Cc1cccc(C[CH]C)c1 + [CH3] (methyl radical), 89.0
C-H: [CH2]C#Cc1cccc(CC(C)C)c1 + [H] (hydrogen atom), 88.2
C-C: [CH2]c1cccc(C#CC)c1 + C[CH]C (isopropyl radical), 76.5